Bonds broken and formed (calculated, gas phase, 298.15 K, bond dissociation enthalpies in kJ/mol, from a machine-learned potential, ±2 kJ/mol)

COCC(C)C(C)=O + N (ammonia) → CC(N)=O (acetamide) + CCCOC; broken C-C in COCC(C)C(C)=O 348, N-H in N (ammonia) 449; formed C-N in CC(N)=O (acetamide) 410, C-H in CCCOC 417; ΔH 797 - 827 = -30 kJ/mol

COCCC(N)SC + S (hydrogen sulfide) → COCCS + CSCN; broken C-C in COCCC(N)SC 340, S-H in S (hydrogen sulfide) 380; formed C-S in COCCS 318, C-H in CSCN 377; ΔH 720 - 695 = 25 kJ/mol

COC(=O)c1ccns1 + N (ammonia) → CON + O=Cc1ccns1; broken O-C in COC(=O)c1ccns1 422, N-H in N (ammonia) 449; formed O-N in CON 231, C-H in O=Cc1ccns1 379; ΔH 871 - 610 = 261 kJ/mol

C#CCCC(O)CN + ClCl (chlorine) → NCl + C#CCCC(O)CCl; broken N-C in C#CCCC(O)CN 370, Cl-Cl in ClCl (chlorine) 242; formed N-Cl in NCl 256, C-Cl in C#CCCC(O)CCl 361; ΔH 612 - 617 = -5 kJ/mol

C=CC(C)CCCO + CCl (chloromethane) → C (methane) + C=CC(CCl)CCCO; broken H-C in C=CC(C)CCCO 427, C-Cl in CCl (chloromethane) 350; formed H-C in C (methane) 438, C-Cl in C=CC(CCl)CCCO 356; ΔH 777 - 794 = -17 kJ/mol